Tautomeric equilibria, calculated (isolated molecules, 298.15 K, ±0.5 kcal/mol):

| tautomer A | tautomer B | ΔH (A to B) (kcal/mol) | ΔG (A to B) (kcal/mol) |
| --- | --- | --- | --- |
| COC1=C(C(N)=O)CC(=O)O1 | COc1oc(O)cc1C(N)=O | 15.7 | 16.0 |
| COC1=C(C(=N)O)CC(=O)O1 | COc1oc(O)cc1C(N)=O | 2.8 | 2.2 |
| COc1oc(O)cc1C(=N)O | COc1oc(O)cc1C(N)=O | -13.0 | -13.3 |
| COC1=C([N+](=O)[O-])CC(=O)O1 | COc1oc(O)cc1[N+](=O)[O-] | 15.2 | 14.7 |